## Computed conformers (isolated molecules, atoms numbered as in the SMILES, hydrogens last, machine-learned potential, ±0.4 kJ/mol)

### O=C1[C@H](c2ccc([N+](=O)[O-])cc2)CC[C@H]1[C@@H]1CO1

conformer: shape, energy above the lowest (kJ/mol)
- 1: C2-C3-C4-C5 -119°; C6-C7-N8-O9 -1°; C14-C15-C16-C17 143°, 0.0
- 2: C2-C3-C4-C5 -105°; C6-C7-N8-O9 -179°; C14-C15-C16-C17 150°, 1.5
- 3: C2-C3-C4-C5 -12°; C6-C7-N8-O9 -180°; C14-C15-C16-C17 150°, 5.5
- 4: C2-C3-C4-C5 -53°; C6-C7-N8-O9 -178°; C14-C15-C16-C17 34°, 6.7
- 5: C2-C3-C4-C5 -123°; C6-C7-N8-O9 179°; C14-C15-C16-C17 -83°, 10.3

### O=C1[C@@H]([C@H]2CO2)CC[C@H]1c1ccc([N+](=O)[O-])cc1

- 1: C2-C3-C4-C5 -33°; C8-C9-C10-C11 -120°; C12-C13-N14-O15 0°, 0.0
- 2: C2-C3-C4-C5 -21°; C8-C9-C10-C11 -90°; C12-C13-N14-O15 -179°, 8.1
- 3: C2-C3-C4-C5 -24°; C8-C9-C10-C11 4°; C12-C13-N14-O15 -179°, 9.7
- 4: C2-C3-C4-C5 98°; C8-C9-C10-C11 -1°; C12-C13-N14-O15 179°, 10.7